**Reaction enthalpies from bond strengths, calculated (gas phase, 298.15 K, bond dissociation enthalpies in kJ/mol, ±2 kJ/mol)**

CC(=O)NCC(=O)OC(C)=O + [H][H] → CC=O + CC(=O)OC(=O)CN; broken C-N in CC(=O)NCC(=O)OC(C)=O 406.1, H-H in [H][H] 435.4; formed C-H in CC=O 372.9, N-H in CC(=O)OC(=O)CN 423.5; ΔH 841.5 - 796.4 = 45.1 kJ/mol